Distorted molecules, calculated positions (Å) and forces (eV/Å, ±0.009). Atoms in the order of the SMILES, hydrogens last

# N#CCC(F)=S

Energy above the relaxed shape: 1.284 eV

8
positions, forces
N -2.360 0.398 0.856 0.048 -0.004 0.003
C -1.224 0.386 0.645 -0.084 -0.023 -0.050
C 0.213 0.385 0.370 0.236 0.137 -0.350
C 0.572 -0.573 -0.735 2.212 0.252 -3.982
F 0.151 -1.802 -0.430 0.514 0.836 -0.636
S 1.529 -0.191 -2.349 -2.993 -1.202 5.058
H 0.538 1.385 0.100 0.029 0.032 -0.022
H 0.739 0.076 1.275 0.038 -0.028 -0.022

# C/C(CP(C)C)=N/O

Energy above the relaxed shape: 3.651 eV

20
positions, forces
C -0.528 2.092 1.632 -3.705 -1.574 7.866
C -0.609 0.701 1.352 -2.374 -7.072 -2.680
C -0.802 0.370 -0.239 -2.476 -2.020 1.473
P 0.844 0.299 -0.984 0.876 0.684 0.888
C 0.405 -0.221 -2.598 -7.891 1.485 0.683
C 1.487 -1.266 -0.301 3.498 0.677 -1.201
N -0.702 -0.376 2.230 0.699 5.035 -2.233
O -0.898 -1.693 1.691 0.548 3.052 -3.041
H -1.439 2.669 1.487 -0.052 -0.307 -0.346
H -0.388 2.036 2.849 0.009 0.936 -2.679
H 0.237 2.483 1.191 4.595 2.616 -2.511
H -1.558 1.066 -0.813 1.661 -0.947 1.366
H -1.302 -0.746 -0.292 1.107 2.656 0.053
H -0.259 0.648 -3.106 1.572 -1.859 1.050
H 1.155 -0.392 -3.162 5.416 -0.889 -3.943
H -0.247 -1.146 -2.682 0.539 0.914 0.497
H 0.879 -2.142 -0.632 0.583 0.434 1.275
H 2.601 -1.351 -0.750 -2.461 -0.061 0.009
H 1.933 -1.002 0.688 -1.599 -1.105 0.115
H -0.988 -1.973 2.541 -0.546 -2.655 3.356

# CC(=O)CN=C=O

Energy above the relaxed shape: 0.451 eV

12
positions, forces
C -1.413 0.233 1.179 0.416 -0.001 0.110
C -0.063 0.080 0.538 4.745 0.017 2.854
O 1.074 0.083 1.225 -5.568 -0.020 -3.390
C -0.058 -0.089 -0.973 0.389 0.012 0.423
N 1.242 -0.282 -1.528 -0.101 -0.007 -0.118
C 2.338 -0.308 -1.010 0.171 0.003 0.103
O 3.463 -0.367 -0.711 -0.088 0.000 -0.050
H -1.294 0.470 2.230 -0.023 -0.002 0.024
H -1.986 1.016 0.681 0.042 0.001 -0.022
H -1.973 -0.697 1.075 0.028 -0.016 -0.011
H -0.700 -0.934 -1.231 -0.007 -0.007 0.045
H -0.524 0.795 -1.416 -0.003 0.021 0.032

# C=C[C@H]1C[C@@H]1c1ccc([N+](=O)[O-])cc1

Energy above the relaxed shape: 0.607 eV

25
positions, forces
C -3.048 -2.507 -1.871 2.777 1.465 1.967
C -1.701 -2.530 -1.544 -3.472 0.328 -0.613
C -1.132 -1.760 -0.458 -1.212 0.800 2.289
C -0.025 -2.386 0.376 0.312 -0.005 -0.521
C 0.247 -1.229 -0.540 0.877 -0.007 -0.076
C 0.612 0.095 0.021 0.074 1.554 0.153
C 1.618 0.268 0.981 -0.548 -0.850 -0.550
C 1.975 1.510 1.481 -0.424 0.946 -0.365
C 1.332 2.645 1.009 -2.536 -2.473 -2.235
N 1.605 3.932 1.497 2.861 -1.197 2.250
O 0.980 4.867 1.131 -1.358 2.056 -0.806
O 2.543 3.961 2.323 -0.599 0.626 -0.416
C 0.258 2.487 0.040 1.853 2.783 1.857
C -0.043 1.283 -0.438 -0.491 -3.106 -0.669
H -3.729 -1.832 -1.330 0.322 -0.533 -0.274
H -3.389 -3.015 -2.710 -0.664 -0.925 -1.195
H -1.057 -3.139 -2.128 0.627 -0.473 -0.397
H -1.845 -1.165 0.191 0.749 -0.641 -1.155
H 0.290 -3.368 0.074 0.182 -0.123 -0.086
H 0.071 -2.188 1.425 -0.372 0.073 0.303
H 0.768 -1.470 -1.454 0.082 -0.007 -0.167
H 2.105 -0.626 1.330 0.213 -0.045 0.223
H 2.707 1.664 2.232 0.614 -0.234 0.461
H -0.263 3.388 -0.260 0.059 -0.181 -0.074
H -0.835 1.148 -1.171 0.071 0.168 0.095

# FC(F)(F)/C=C/C=N\c1cccs1

Energy above the relaxed shape: 0.675 eV

19
positions, forces
F -1.054 -3.825 -1.836 -0.049 -0.064 -0.022
C -0.576 -2.599 -2.082 0.133 -0.147 -0.056
F -1.612 -1.759 -2.082 -0.027 0.002 -0.007
F -0.075 -2.619 -3.324 -0.018 -0.013 -0.101
C 0.472 -2.222 -1.092 -1.617 2.608 1.274
C 0.240 -1.112 -0.263 8.711 -7.031 -0.541
C 1.390 -0.883 0.717 -1.867 0.888 -0.509
N 1.464 0.132 1.497 0.293 -0.068 0.068
C 0.555 1.181 1.397 0.032 -0.019 0.072
C 0.085 1.863 0.301 0.021 0.001 0.005
C -0.750 2.954 0.660 0.002 -0.024 0.062
C -0.896 3.080 2.013 0.005 0.003 -0.047
S 0.005 1.901 2.866 -0.007 -0.003 -0.025
H 1.351 -2.854 -1.100 0.021 0.251 0.245
H -0.542 -0.571 -0.280 -5.411 3.683 -0.152
H 2.178 -1.623 0.822 -0.214 -0.094 -0.252
H 0.365 1.617 -0.712 0.005 0.004 -0.010
H -1.221 3.612 -0.053 -0.007 0.013 -0.013
H -1.490 3.799 2.550 -0.008 0.011 0.011

# NCC(=O)CCF

Energy above the relaxed shape: 0.912 eV

15
positions, forces
N 2.502 0.232 -0.950 1.935 -3.861 1.316
C 1.259 -0.425 -0.838 -3.287 0.664 0.211
C 0.392 -0.016 0.395 0.613 0.885 1.930
O 0.813 0.765 1.272 -0.780 -1.575 -2.036
C -1.050 -0.622 0.563 1.468 2.820 -6.353
C -2.062 0.517 0.529 2.358 1.232 2.358
F -2.024 1.182 -0.661 -0.319 -0.133 -0.402
H 2.347 1.175 -0.933 -0.103 2.808 0.342
H 3.076 -0.073 -0.103 -0.897 1.096 -1.654
H 1.247 -1.513 -0.866 0.565 -0.119 0.003
H 0.532 -0.145 -1.658 0.940 -0.166 0.315
H -1.043 -1.058 1.439 -0.274 -2.553 4.315
H -1.203 -1.302 -0.334 -0.157 0.469 1.348
H -2.993 0.133 0.797 -1.920 -0.435 -0.351
H -1.810 1.277 1.365 -0.142 -1.131 -1.341